## Calculated reaction enthalpies from bond strengths (isolated molecules, 298.15 K, bond dissociation enthalpies in kcal/mol, ±0.5 kcal/mol)

NCC(=O)NCF + OO (hydrogen peroxide) -> NO (hydroxylamine) + O=C(CO)NCF; broken N-C in NCC(=O)NCF 84.4, O-O in OO (hydrogen peroxide) 50.1; formed N-O in NO (hydroxylamine) 63.6, C-O in O=C(CO)NCF 91.4; ΔH 134.5 - 155.0 = -20.5 kcal/mol

O=[N+]([O-])C1CN=NN1 + CCl (chloromethane) -> C (methane) + O=[N+]([O-])C1NN=NC1Cl; broken H-C in O=[N+]([O-])C1CN=NN1 86.3, C-Cl in CCl (chloromethane) 83.6; formed H-C in C (methane) 104.7, C-Cl in O=[N+]([O-])C1NN=NC1Cl 65.8; ΔH 169.9 - 170.5 = -0.6 kcal/mol

C=CCC=C + [H][H] (hydrogen) -> C=CC (propene) + C=C (ethylene); broken C-C in C=CCC=C 85.6, H-H in [H][H] (hydrogen) 104.1; formed C-H in C=CC (propene) 87.4, C-H in C=C (ethylene) 110.5; ΔH 189.7 - 197.9 = -8.2 kcal/mol